## Proton affinities (calculated, isolated molecules, 298.15 K, ±0.02 eV)

### CSCNc1cccc(N(C)C)c1

| ion formed | atom | proton affinity (eV) |
| --- | --- | --- |
| CSCNc1cccc([NH+](C)C)c1 | N | 10.028 |
| CSC[NH2+]c1cccc(N(C)C)c1 | N | 9.735 |

### CS(=O)C1C(=O)NC1CN

| ion formed | atom | proton affinity (eV) |
| --- | --- | --- |
| CS(=O)C1C(=O)NC1C[NH3+] | N | 9.929 |
| CS(=O)C1C(=[OH+])NC1CN | O | 9.152 |

### O=C(O)c1nc(Br)co1

| ion formed | atom | proton affinity (eV) |
| --- | --- | --- |
| O=C(O)c1[nH+]c(Br)co1 | N | 8.802 |
| OC(=[OH+])c1nc(Br)co1 | O | 8.240 |
| O=C([OH2+])c1nc(Br)co1 | O | 7.340 |